## Isomers of C6H9NO5, calculated (gas phase, 298.15 K, ±0.5 kcal/mol)

isomer	relative enthalpy (kcal/mol)
CC(=O)N[C@@H](CC(=O)O)C(=O)O	0.0
NC(=O)CC(=O)OCCC(=O)O	8.0
COC(=O)CC(=O)NCC(=O)O	14.9
CC(=O)OCC(=N)OCC(=O)O	31.9
C=CCCOC(=O)OC[N+](=O)[O-]	114.3